Calculated bond strengths of C#CCOC(=O)C(O)O (gas phase, 298.15 K, some bonds left out, from a machine-learned potential, ±0.5 kcal/mol)

| bond | radicals formed | bond dissociation enthalpy (kcal/mol) |
| --- | --- | --- |
| C-H | C#CCOC(=O)[C](O)O + [H] | 81.6 |
| C-O | C#CCOC(=O)[CH]O + [OH] | 84.2 |
| C-H | C#C[CH]OC(=O)C(O)O + [H] | 87.8 |
| C-C | C#CCO[C]=O + O[CH]O | 90.3 |
| C-O | C#CC[O] + O=[C]C(O)O | 100.7 |
| O-H | C#CCOC(=O)C([O])O + [H] | 106.8 |
| C-C | [C]#C + [CH2]OC(=O)C(O)O | 121.0 |
| C-H | [C]#CCOC(=O)C(O)O + [H] | 133.8 |